# Effects of one substituent, computed (gas phase, 298.15 K, from a machine-learned potential, ±2 kJ/mol)

## Bond dissociation enthalpy

| substituent | molecule | product | bond dissociation enthalpy (kJ/mol) |
| --- | --- | --- | --- |
| acetyl | CC(=O)CC(N)CN | CC(=O)CC(N)[CH]N + [H] | 381.1 |
| ethyl | CCCC(N)CN | CCCC(N)[CH]N + [H] | 384.3 |
| fluoro | NCC(N)CF | N[CH]C(N)CF + [H] | 384.7 |
| tert-butyl | CC(C)(C)CC(N)CN | CC(C)(C)CC(N)[CH]N + [H] | 386.1 |
| carboxy | NCC(N)CC(=O)O | N[CH]C(N)CC(=O)O + [H] | 388.0 |

| substituent | molecule | product | bond dissociation enthalpy (kJ/mol) |
| --- | --- | --- | --- |
| hydroxy | CC(=O)CCCCCO | CC(=O)CC[CH]CCO + [H] | 403.5 |
| carboxy | CC(=O)CCCCCC(=O)O | CC(=O)CC[CH]CCC(=O)O + [H] | 408.6 |
| cyclopropyl | CC(=O)CCCCCC1CC1 | CC(=O)CC[CH]CCC1CC1 + [H] | 413.4 |
| methyl | CCCCCCC(C)=O | CCC[CH]CCC(C)=O + [H] | 414.1 |
| nitro | CC(=O)CCCCC[N+](=O)[O-] | CC(=O)CC[CH]CC[N+](=O)[O-] + [H] | 414.4 |

## Hydration of the carbonyl group with O

| substituent | molecule | product | reaction enthalpy (kJ/mol) |
| --- | --- | --- | --- |
| bromo | NCCC(=O)CBr | NCCC(O)(O)CBr | -41.9 |
| hydroxy | NCCC(=O)CO | NCCC(O)(O)CO | -36.2 |
| chloro | NCCC(=O)CCl | NCCC(O)(O)CCl | -33.2 |
| acetoxy | CC(=O)OCC(=O)CCN | CC(=O)OCC(O)(O)CCN | -32.7 |
| tert-butyl | CC(C)(C)CC(=O)CCN | CC(C)(C)CC(O)(O)CCN | -16.5 |